**Bonds broken and formed (calculated, isolated molecules, 298.15 K, bond dissociation enthalpies in kcal/mol, machine-learned potential, ±0.5 kcal/mol)**

O=CCNS(=O)(=O)CCO + BrBr → O=CCNS(=O)(=O)CBr + OCBr
Broken: C-C in O=CCNS(=O)(=O)CCO 90.8, Br-Br in BrBr 46.0
Formed: C-Br in O=CCNS(=O)(=O)CBr 68.7, C-Br in OCBr 68.7
ΔH = 136.8 - 137.4 = -0.6 kcal/mol